Bonds broken and formed (calculated, isolated molecules, 298.15 K, bond dissociation enthalpies in kJ/mol, from a machine-learned potential, ±2 kJ/mol):

CCc1c[nH]c(C)n1 + OO → Cc1nc(CCO)c[nH]1 + O
Broken: C-H in CCc1c[nH]c(C)n1 426.3, O-O in OO 209.5
Formed: C-O in Cc1nc(CCO)c[nH]1 410.6, H-O in O 496.4
ΔH = 635.8 - 907.0 = -271.2 kJ/mol